**Geometry of COCCC(=O)C[C@H](O)CCl, C7H13ClO3, computed (gas phase, Å, at the energy minimum)**

Rotational constants (GHz): 1.152, 0.529, 0.394

24
COCCC(=O)C[C@H](O)CCl C7H13ClO3
C -0.55 -3.20 0.93
O -0.51 -2.05 0.12
C -1.80 -1.59 -0.19
C -1.66 -0.35 -1.05
C -0.92 0.71 -0.26
O -1.48 1.32 0.63
C 0.53 0.94 -0.60
C 1.22 1.88 0.37
O 0.62 3.16 0.37
C 2.67 2.14 -0.01
Cl 3.64 0.65 0.11
H -1.07 -3.01 1.87
H 0.48 -3.48 1.15
H -1.05 -4.03 0.41
H -2.36 -2.36 -0.74
H -2.35 -1.35 0.72
H -1.12 -0.59 -1.96
H -2.64 0.04 -1.30
H 1.02 -0.03 -0.63
H 0.57 1.35 -1.62
H 1.19 1.44 1.37
H -0.29 3.02 0.67
H 3.10 2.87 0.67
H 2.74 2.50 -1.03